Conformers, computed (isolated molecules, atoms numbered as in the SMILES, hydrogens last, from a machine-learned potential, ±0.004 eV)

CC(=O)OCC[C@@H](Cl)B(O)O:

conformer  shape                                                                                        energy above the lowest (eV)
1          C1-C2-O4-C5 -178°; C2-O4-C5-C6 171°; O4-C5-C6-C7 -54°; C5-C6-C7-Cl8 -60°; C6-C7-B9-O10 59°   0.000
2          C1-C2-O4-C5 179°; C2-O4-C5-C6 -178°; O4-C5-C6-C7 178°; C5-C6-C7-Cl8 65°; C6-C7-B9-O10 -123°  0.093
3          C1-C2-O4-C5 177°; C2-O4-C5-C6 177°; O4-C5-C6-C7 -180°; C5-C6-C7-Cl8 165°; C6-C7-B9-O10 64°   0.151
4          C1-C2-O4-C5 177°; C2-O4-C5-C6 -175°; O4-C5-C6-C7 55°; C5-C6-C7-Cl8 168°; C6-C7-B9-O10 -47°   0.288

CC(=O)OCC[C@@H](Cl)C(C)C:

conformer  shape                                                                                      energy above the lowest (eV)
1          C1-C2-O4-C5 179°; C2-O4-C5-C6 82°; O4-C5-C6-C7 58°; C5-C6-C7-Cl8 66°; C6-C7-C9-C10 174°    0.000
2          C1-C2-O4-C5 -180°; C2-O4-C5-C6 80°; O4-C5-C6-C7 58°; C5-C6-C7-Cl8 66°; C6-C7-C9-C10 70°    0.014
3          C1-C2-O4-C5 179°; C2-O4-C5-C6 81°; O4-C5-C6-C7 179°; C5-C6-C7-Cl8 -67°; C6-C7-C9-C10 174°  0.024
4          C1-C2-O4-C5 179°; C2-O4-C5-C6 178°; O4-C5-C6-C7 61°; C5-C6-C7-Cl8 65°; C6-C7-C9-C10 -55°   0.027
5          C1-C2-O4-C5 -180°; C2-O4-C5-C6 80°; O4-C5-C6-C7 57°; C5-C6-C7-Cl8 60°; C6-C7-C9-C10 178°   0.030

CC(=O)OCC[C@@H](Cl)Cc1ccccc1:

conformer  shape                                                                                      energy above the lowest (eV)
1          C1-C2-O4-C5 -174°; C2-O4-C5-C6 79°; O4-C5-C6-C7 63°; C5-C6-C7-Cl8 75°; C6-C7-C9-C10 70°    0.000
2          C1-C2-O4-C5 179°; C2-O4-C5-C6 179°; O4-C5-C6-C7 60°; C5-C6-C7-Cl8 62°; C6-C7-C9-C10 65°    0.020
3          C1-C2-O4-C5 -180°; C2-O4-C5-C6 87°; O4-C5-C6-C7 178°; C5-C6-C7-Cl8 -58°; C6-C7-C9-C10 66°  0.033
4          C1-C2-O4-C5 -179°; C2-O4-C5-C6 82°; O4-C5-C6-C7 59°; C5-C6-C7-Cl8 65°; C6-C7-C9-C10 -53°   0.041
5          C1-C2-O4-C5 -180°; C2-O4-C5-C6 81°; O4-C5-C6-C7 169°; C5-C6-C7-Cl8 62°; C6-C7-C9-C10 66°   0.068

CC(=O)OCC[C@@H](Cl)Oc1ccccc1:

conformer  shape                                                                                        energy above the lowest (eV)
1          C1-C2-O4-C5 -180°; C2-O4-C5-C6 -82°; O4-C5-C6-C7 -60°; C5-C6-C7-Cl8 175°; C6-C7-O9-C10 161°  0.000
2          C1-C2-O4-C5 178°; C2-O4-C5-C6 176°; O4-C5-C6-C7 60°; C5-C6-C7-Cl8 64°; C6-C7-O9-C10 162°     0.006
3          C1-C2-O4-C5 -180°; C2-O4-C5-C6 -81°; O4-C5-C6-C7 -56°; C5-C6-C7-Cl8 178°; C6-C7-O9-C10 161°  0.031
4          C1-C2-O4-C5 -179°; C2-O4-C5-C6 82°; O4-C5-C6-C7 -175°; C5-C6-C7-Cl8 179°; C6-C7-O9-C10 163°  0.034
5          C1-C2-O4-C5 180°; C2-O4-C5-C6 -82°; O4-C5-C6-C7 173°; C5-C6-C7-Cl8 60°; C6-C7-O9-C10 163°    0.044

CC(=O)OCC[C@@H](Cl)c1ccc([N+](=O)[O-])cc1:

conformer  shape                                                                                         energy above the lowest (eV)
1          C1-C2-O4-C5 -179°; C2-O4-C5-C6 75°; O4-C5-C6-C7 56°; C5-C6-C7-Cl8 164°; C6-C7-C9-C10 125°     0.000
2          C1-C2-O4-C5 -179°; C2-O4-C5-C6 -180°; O4-C5-C6-C7 -58°; C5-C6-C7-Cl8 180°; C6-C7-C9-C10 -67°  0.004
3          C1-C2-O4-C5 180°; C2-O4-C5-C6 82°; O4-C5-C6-C7 59°; C5-C6-C7-Cl8 64°; C6-C7-C9-C10 -70°       0.004
4          C1-C2-O4-C5 179°; C2-O4-C5-C6 180°; O4-C5-C6-C7 60°; C5-C6-C7-Cl8 62°; C6-C7-C9-C10 108°      0.005
5          C1-C2-O4-C5 179°; C2-O4-C5-C6 97°; O4-C5-C6-C7 -84°; C5-C6-C7-Cl8 169°; C6-C7-C9-C10 115°     0.006